**Calculated conformers (gas phase, atoms numbered as in the SMILES, hydrogens last, ±0.4 kJ/mol)**

**CC#C/C(C)=C/Oc1ccccc1**

conformer,shape,relative energy (kJ/mol)
1,C4-C6-O7-C8 -151°; C6-O7-C8-C9 28°,0.00
2,C4-C6-O7-C8 -150°; C6-O7-C8-C9 -155°,0.03
3,C4-C6-O7-C8 149°; C6-O7-C8-C9 -26°,0.04

**CC#C/C(C)=C\Oc1ccccc1**

conformer,shape,relative energy (kJ/mol)
1,C4-C6-O7-C8 151°; C6-O7-C8-C9 -27°,0.00
2,C4-C6-O7-C8 149°; C6-O7-C8-C9 156°,0.03
3,C4-C6-O7-C8 149°; C6-O7-C8-C9 154°,0.05
4,C4-C6-O7-C8 149°; C6-O7-C8-C9 153°,0.10

**CC#C/C(C)=C\S**

conformer,shape,relative energy (kJ/mol)
1,C4-C6-S7-H15 0°,0.00
2,C4-C6-S7-H15 -179°,5.04

15
CC#C/C(C)=C\S conformer 1, 0.00 kJ/mol
C -1.935 -2.176 0.541
C -0.964 -1.116 0.290
C -0.156 -0.239 0.083
C 0.807 0.786 -0.153
C 2.168 0.611 0.464
C 0.506 1.865 -0.899
S -1.011 2.218 -1.681
H -2.144 -2.261 1.606
H -2.871 -1.971 0.026
H -1.557 -3.135 0.191
H 2.090 0.537 1.548
H 2.813 1.452 0.217
H 2.636 -0.305 0.105
H 1.255 2.628 -1.064
H -1.637 1.106 -1.273

15
CC#C/C(C)=C\S conformer 2, 5.04 kJ/mol
C 0.276 -3.078 0.250
C 0.222 -1.623 0.155
C 0.167 -0.418 0.070
C 0.096 1.003 -0.031
C 1.348 1.789 0.239
C -1.061 1.603 -0.361
S -2.530 0.704 -0.679
H 0.397 -3.522 -0.737
H 1.112 -3.393 0.871
H -0.641 -3.467 0.688
H 1.709 1.600 1.249
H 2.139 1.495 -0.451
H 1.166 2.856 0.126
H -1.119 2.679 -0.439
H -3.281 1.774 -0.951